Bonds broken and formed (computed, isolated molecules, 298.15 K, bond dissociation enthalpies in kcal/mol, machine-learned potential, ±0.6 kcal/mol)

CC(=O)NCCc1ccc(Cl)cc1 + CCl → CC(=O)NCCc1ccc(Cl)c(C)c1 + Cl: ΔH -10.2 kcal/mol
  broken: C-H in CC(=O)NCCc1ccc(Cl)cc1 114.3, C-Cl in CCl 83.6
  formed: C-C in CC(=O)NCCc1ccc(Cl)c(C)c1 105.1, H-Cl in Cl 103.0

CC(=O)OCCC(N)=O + S → NC(=O)CS + COC(C)=O: ΔH 6.5 kcal/mol
  broken: C-C in CC(=O)OCCC(N)=O 86.5, S-H in S 90.9
  formed: C-S in NC(=O)CS 71.5, C-H in COC(C)=O 99.4